# Calculated deprotonation enthalpies (isolated molecules, 298.15 K, machine-learned potential, ±2 kJ/mol)

## O=C(O)c1cc(F)cc(S)c1

ion formed: atom, deprotonation enthalpy (kJ/mol)
- O=C(O)c1cc(F)cc([S-])c1: S, 1378
- O=C([O-])c1cc(F)cc(S)c1: O, 1393

## CC(=O)OC(=O)CC(=O)CO

- CC(=O)OC(=O)[CH-]C(=O)CO: C, 1359
- CC(=O)OC(=O)CC(=O)[CH-]O: C, 1442
- [CH2-]C(=O)OC(=O)CC(=O)CO: C, 1446
- CC(=O)OC(=O)CC(=O)C[O-]: O, 1497

## CCC(=O)C1CC1

- C[CH-]C(=O)C1CC1: C, 1538
- CCC(=O)[C-]1CC1: C, 1594

## C#Cc1ccc2nc(Cl)[nH]c2c1

- C#Cc1ccc2nc(Cl)[n-]c2c1: N, 1368
- [C-]#Cc1ccc2nc(Cl)[nH]c2c1: C, 1540

## CC(C)CNC(=O)CC(C)C

- CC(C)C[N-]C(=O)CC(C)C: N, 1498
- CC(C)[CH-]C(=O)NCC(C)C: C, 1572

## CC(C)(C)CC(=O)Nc1cccc(C=O)c1

- CC(C)(C)CC(=O)[N-]c1cccc(C=O)c1: N, 1422
- CC(C)(C)[CH-]C(=O)Nc1cccc(C=O)c1: C, 1501

## CCC1(O)CC(Cl)CC1C

- CCC1([O-])CC(Cl)CC1C: O, 1518

## N=CCO

- N=CC[O-]: O, 1532